**Computed conformers (isolated molecules, atoms numbered as in the SMILES, hydrogens last, from a machine-learned potential, ±0.1 kcal/mol)**

N#CCCc1sc(CN)cc1Cl

| conformer | shape | ΔE (kcal/mol) |
| --- | --- | --- |
| 1 | C2-C3-C4-C5 63°; C3-C4-C5-S6 -101°; S6-C7-C8-N9 76°; C7-C8-N9-H19 -62° | 0.00 |
| 2 | C2-C3-C4-C5 63°; C3-C4-C5-S6 -101°; S6-C7-C8-N9 -76°; C7-C8-N9-H19 62° | 0.26 |
| 3 | C2-C3-C4-C5 -180°; C3-C4-C5-S6 -97°; S6-C7-C8-N9 -78°; C7-C8-N9-H19 61° | 0.27 |
| 4 | C2-C3-C4-C5 -180°; C3-C4-C5-S6 -98°; S6-C7-C8-N9 75°; C7-C8-N9-H19 -63° | 0.30 |
| 5 | C2-C3-C4-C5 63°; C3-C4-C5-S6 -101°; S6-C7-C8-N9 154°; C7-C8-N9-H19 -69° | 0.46 |

N#CCN(B(O)O)[C@H]1NC[C@@H]2OCC[C@]2(/C=N\O)N1

| conformer | shape | ΔE (kcal/mol) |
| --- | --- | --- |
| 1 | C2-C3-N4-B5 117°; C3-N4-B5-O6 -7°; N4-B5-O6-H22 -177°; N4-B5-O7-H23 8°; C3-N4-C8-N9 27°; N4 on C8 equatorial; O12 on C11 equatorial; C14 on C15 axial; C16 on C15 equatorial; hydrogen bond O7-H···N19 1.90 Å | 0.00 |
| 2 | C2-C3-N4-B5 -114°; C3-N4-B5-O6 9°; N4-B5-O6-H22 178°; N4-B5-O7-H23 -6°; C3-N4-C8-N9 -159°; N4 on C8 equatorial; O12 on C11 equatorial; C14 on C15 axial; C16 on C15 equatorial; hydrogen bond O7-H···N9 1.87 Å | 1.40 |
| 3 | C2-C3-N4-B5 87°; C3-N4-B5-O6 -177°; N4-B5-O6-H22 -178°; N4-B5-O7-H23 -177°; C3-N4-C8-N9 -55°; hydrogen bond N19-H···O18 2.21 Å | 3.11 |
| 4 | C2-C3-N4-B5 -112°; C3-N4-B5-O6 -2°; N4-B5-O6-H22 180°; N4-B5-O7-H23 -6°; C3-N4-C8-N9 153°; hydrogen bond O7-H···N9 2.04 Å; hydrogen bond O18-H···N19 1.83 Å | 3.31 |
| 5 | C2-C3-N4-B5 -90°; C3-N4-B5-O6 -1°; N4-B5-O6-H22 -179°; N4-B5-O7-H23 -178°; C3-N4-C8-N9 -56°; hydrogen bond O18-H···N19 1.79 Å | 7.49 |

N#CCN(B(O)O)c1cc(C#N)cc2[nH]nnc12

| conformer | shape | ΔE (kcal/mol) |
| --- | --- | --- |
| 1 | C2-C3-N4-B5 -121°; C3-N4-B5-O6 6°; N4-B5-O6-H21 -177°; N4-B5-O7-H22 3°; C3-N4-C8-C9 -135° | 0.00 |
| 2 | C2-C3-N4-B5 -117°; C3-N4-B5-O6 0°; N4-B5-O6-H21 180°; N4-B5-O7-H22 177°; C3-N4-C8-C9 -136° | 2.21 |
| 3 | C2-C3-N4-B5 -117°; C3-N4-B5-O6 -168°; N4-B5-O6-H21 -165°; N4-B5-O7-H22 -172°; C3-N4-C8-C9 50° | 4.60 |

N#CCN([C@H]1CCSC1)[C@H](NN)C(F)F

| conformer | shape | ΔE (kcal/mol) |
| --- | --- | --- |
| 1 | C2-C3-N4-C5 48°; C3-N4-C5-C6 52°; C3-N4-C10-N11 55°; N4-C10-N11-N12 -80°; C10-N11-N12-H27 147° | 0.00 |
| 2 | C2-C3-N4-C5 158°; C3-N4-C5-C6 -75°; C3-N4-C10-N11 -94°; N4-C10-N11-N12 72°; C10-N11-N12-H27 -156° | 0.95 |
| 3 | C2-C3-N4-C5 -152°; C3-N4-C5-C6 -50°; C3-N4-C10-N11 43°; N4-C10-N11-N12 -87°; C10-N11-N12-H27 -89° | 1.73 |
| 4 | C2-C3-N4-C5 46°; C3-N4-C5-C6 54°; C3-N4-C10-N11 47°; N4-C10-N11-N12 173°; C10-N11-N12-H27 -31° | 1.97 |
| 5 | C2-C3-N4-C5 -64°; C3-N4-C5-C6 93°; C3-N4-C10-N11 71°; N4-C10-N11-N12 170°; C10-N11-N12-H27 152° | 2.89 |

N#CCN(O)[C@H]1OC[C@H](NO)[C@H]1/N=N/c1cnno1

| conformer | shape | ΔE (kcal/mol) |
| --- | --- | --- |
| 1 | C2-C3-N4-O5 -71°; C3-N4-O5-H22 131°; C3-N4-C6-O7 54°; C8-C9-N10-O11 -68°; C9-N10-O11-H28 128° | 0.00 |
| 2 | C2-C3-N4-O5 -70°; C3-N4-O5-H22 133°; C3-N4-C6-O7 54°; C8-C9-N10-O11 173°; C9-N10-O11-H28 128° | 0.31 |
| 3 | C2-C3-N4-O5 -70°; C3-N4-O5-H22 131°; C3-N4-C6-O7 54°; C8-C9-N10-O11 58°; C9-N10-O11-H28 125° | 1.07 |
| 4 | C2-C3-N4-O5 75°; C3-N4-O5-H22 -111°; C3-N4-C6-O7 -32°; C8-C9-N10-O11 171°; C9-N10-O11-H28 131° | 2.55 |
| 5 | C2-C3-N4-O5 -174°; C3-N4-O5-H22 -70°; C3-N4-C6-O7 65°; C8-C9-N10-O11 67°; C9-N10-O11-H28 -132°; hydrogen bond O5-H···O7 2.20 Å | 2.56 |

N#CCN(O)[C@H]1OC[C@@H](NO)[C@H]1/N=N/c1cnno1

| conformer | shape | ΔE (kcal/mol) |
| --- | --- | --- |
| 1 | C2-C3-N4-O5 -60°; C3-N4-O5-H22 -153°; C3-N4-C6-O7 52°; C8-C9-N10-O11 -57°; C9-N10-O11-H28 -125°; hydrogen bond O5-H···N13 2.11 Å | 0.00 |
| 2 | C2-C3-N4-O5 74°; C3-N4-O5-H22 -149°; C3-N4-C6-O7 53°; C8-C9-N10-O11 -57°; C9-N10-O11-H28 -127°; hydrogen bond O5-H···N13 2.17 Å | 0.79 |
| 3 | C2-C3-N4-O5 161°; C3-N4-O5-H22 -152°; C3-N4-C6-O7 49°; C8-C9-N10-O11 -60°; C9-N10-O11-H28 -126°; hydrogen bond O5-H···N13 2.16 Å | 0.92 |
| 4 | C2-C3-N4-O5 -59°; C3-N4-O5-H22 -155°; C3-N4-C6-O7 53°; C8-C9-N10-O11 -58°; C9-N10-O11-H28 -123°; hydrogen bond O5-H···N13 2.09 Å | 0.94 |